# Reaction thermochemistry, computed (isolated molecules, 298.15 K, from a machine-learned potential, ±0.8 kcal/mol)

| reaction | type | reaction enthalpy (kcal/mol) | ΔG (kcal/mol) |
| --- | --- | --- | --- |
| COCC=C(O)Cc1ccc(N)cc1 + ClCl ⇌ COCC=C(O)Cc1ccc(N)cc1Cl + Cl | chlorination of the aromatic ring | -29.6 | -29.2 |